Isomers, calculated (gas phase, 298.15 K)

**C10H15N5O4 (±0.3 kcal/mol)**

isomer: ΔH relative to the lowest isomer listed (kcal/mol)
COC(=O)[C@H]1Nc2[nH]nc(C(N)=O)c2C[C@H](OC)N1: 0.0
COC(=O)[C@H]1Nc2[nH]nc(C(N)=O)c2C[C@@H](OC)N1: 2.5

**C7H12O3S (±0.5 kcal/mol)**

COC(=O)[C@H]1CCC[C@H](S)O1: 9.8
COC(=O)[C@H]1CO[C@H](SC)C1: 11.8
CS[C@H]1C[C@H](OC(C)=O)CO1: 7.5
CC(=O)O[C@H]1CCC[C@H](S)O1: 0.0
C=C[C@H]1C[C@@H](S(C)(=O)=O)CO1: 35.2

**C11H10FNO3 (±0.3 kcal/mol)**

CC(=O)O/C=N/C(=O)Cc1ccc(F)cc1: 1.4
CC(=O)O/C=N\C(=O)Cc1ccc(F)cc1: 0.0

**C11H13NO (±0.6 kcal/mol)**

C=CCOC/C=C/c1ccncc1: 22.0
CN(C)C#CCOc1ccccc1: 43.2
C=C(C)CO/C=C\c1ccncc1: 14.2
C=C(CO/C=C\N)c1ccccc1: 14.1
C=C(/C=C/N)c1ccc(OC)cc1: 8.5
C=C(/C=C/c1ccc(N)cc1)CO: 0.0
C=C(/C=C/CO)c1ccc(N)cc1: 2.6
C=C(/C=C/CCO)c1ccncc1: 8.1
C=C(/C=C/c1ccncc1)COC: 16.9
C=COCC(=C)c1ccc(N)cc1: 10.8
C=CCO[C@H](C=C)c1ccncc1: 23.7
C=C(CO/C=C\C)c1ccncc1: 17.2

**C9H8F2 (±0.2 kcal/mol)**

FC(F)[C@H]1C=CC2=CC=C[C@H]21: 0.0
FC(F)[C@H]1C=CC2=CC=C[C@@H]21: 0.3

**C13H22O (±0.2 kcal/mol)**

C=CO[C@H](/C=C\C1CCC1)C(C)(C)C: 0.2
C=CO[C@H](/C=C/C1CCC1)C(C)(C)C: 0.0

**C9H10ClN (±0.2 kcal/mol)**

C/N=C(\C)c1ccc(Cl)cc1: 0.0
C/N=C(/C)c1ccc(Cl)cc1: 1.5

**C15H14S2 (±0.7 kcal/mol)**

C=C[C@H](S/C=C/c1cccs1)c1ccccc1: 0.0
C=C[C@H](S/C=C/c1ccccc1)c1cccs1: 1.3